Geometry (computed, isolated molecules, Å, at the energy minimum):

32
C13H16O2S
C 0.09 0.39 1.15
H 0.11 -4.51 -1.26
C -0.39 1.01 -0.18
H 2.01 -3.35 -2.65
H -2.38 0.02 -2.89
H 2.99 3.09 1.66
H -0.91 2.61 -2.15
H 0.66 -0.51 0.93
C 1.17 -2.87 -2.17
C 3.22 2.10 2.05
C -1.06 0.07 2.05
C 1.01 1.40 1.80
H -1.65 0.92 2.39
H 3.16 2.12 3.13
C 0.17 -3.45 -1.45
C -1.38 -1.16 2.45
O 0.64 2.35 2.44
H -1.95 2.27 -3.63
H 0.49 1.32 -0.76
C -1.76 0.68 -2.28
C -1.53 1.92 -2.71
S 0.97 -1.18 -2.29
O 2.29 1.14 1.52
H -2.08 -0.27 -0.42
H -2.22 -1.34 3.10
C -0.77 -2.50 -0.98
C -1.22 0.05 -1.02
H -0.79 -2.01 2.13
H 4.20 1.77 1.72
H -0.97 1.90 0.04
C -0.47 -1.21 -1.35
H -1.64 -2.74 -0.38
SMILES: C=C[C@H](C[C@H](C=C)C(=O)OC)c1cccs1